Calculated forces (±0.009 eV/Å), one bond to hydrogen stretched or pressed. Atoms in the order of the SMILES, hydrogens last

molecule                        bond     relaxed length (Å)  length (Å)  force on H, away from its neighbour (eV/Å)  energy above the relaxed shape (eV)
OC[C@@H]1CC[C@H]([C@H]2CO2)CC1  C5–H18   1.092               1.005       3.645                                       0.146
N#Cc1ccc(C[SiH2]CCl)cc1         Si8–H18  1.475               1.770       -2.891                                      0.529
COCC[C@](N)(C#N)c1ccc(C#N)cc1   C11–H27  1.080               0.994       3.914                                       0.155
CO/C(CP(C)C)=N\Cc1ccco1         C6–H22   1.089               0.958       6.438                                       0.370